Enthalpies of isomers, calculated (gas phase, 298.15 K)

C17H14N4O (±1.3 kJ/mol):

isomer: relative enthalpy (kJ/mol)
O=C(Nc1cccc(/C=C\c2ccccc2)n1)c1cnc[nH]1: 17.6
O=C(Nc1cccc(/C=C/c2ccccc2)n1)c1cnc[nH]1: 0.0

C3H4ClNOS (±0.7 kJ/mol):

O=C(CCl)/N=C\S: 1.0
O=C(CCl)/N=C/S: 0.0

C8H15N3O2 (±1 kJ/mol):

O=C(O[C@H]1CCCN1)[C@@H]1CNCN1: 0.3
O=C(O[C@H]1CCCN1)[C@H]1CNCN1: 0.0

C4H5NO (±0.7 kJ/mol):

CC#C/C=N/O: 1.2
CC#C/C=N\O: 0.0

C16H15NO (±1.2 kJ/mol):

Nc1ccc(CC(=O)/C=C\c2ccccc2)cc1: 16.9
Nc1ccc(CC(=O)/C=C/c2ccccc2)cc1: 0.0

C18H21NO3S2 (±1.4 kJ/mol):

CO[C@H]1CC[C@@H]2SCO[C@@]2(NC(=O)c2ccc3ccsc3c2)CC1: 3.4
CO[C@H]1CC[C@H]2SCO[C@]2(NC(=O)c2ccc3ccsc3c2)CC1: 1.4
CO[C@H]1CC[C@@H]2SCO[C@]2(NC(=O)c2ccc3ccsc3c2)CC1: 0.4
CO[C@H]1CC[C@H]2SCO[C@@]2(NC(=O)c2ccc3ccsc3c2)CC1: 0.0